## Conformers, computed (gas phase, atoms numbered as in the SMILES, hydrogens last, ±0.4 kJ/mol)

### NC(=O)[C@]12CCCC[C@@]1([C@H](Br)Oc1cccnn1)OCC2

{"conformer": "1", "shape": "H22-N1-C2-O3 13°; N1-C2-C4-C5 -174°; C8-C9-C10-Br11 50°; C9-C10-O12-C13 -146°; C10-O12-C13-C14 178°; C2 on C4 equatorial; C21 on C4 axial; C10 on C9 axial; O19 on C9 equatorial; hydrogen bond N1-H···O19 2.12 Å", "relative_energy_kj_per_mol": 0.0}
{"conformer": "2", "shape": "H22-N1-C2-O3 170°; N1-C2-C4-C5 33°; C8-C9-C10-Br11 68°; C9-C10-O12-C13 -153°; C10-O12-C13-C14 177°; C2 on C4 axial; C21 on C4 equatorial; C10 on C9 equatorial; O19 on C9 axial", "relative_energy_kj_per_mol": 4.5}
{"conformer": "3", "shape": "H22-N1-C2-O3 165°; N1-C2-C4-C5 -90°; C8-C9-C10-Br11 -176°; C9-C10-O12-C13 -156°; C10-O12-C13-C14 -172°; C2 on C4 axial; C21 on C4 equatorial; C10 on C9 equatorial; O19 on C9 axial", "relative_energy_kj_per_mol": 7.5}
{"conformer": "4", "shape": "H22-N1-C2-O3 17°; N1-C2-C4-C5 -150°; C8-C9-C10-Br11 -55°; C9-C10-O12-C13 -148°; C10-O12-C13-C14 -179°; C2 on C4 axial; C21 on C4 equatorial; C10 on C9 equatorial; O19 on C9 axial", "relative_energy_kj_per_mol": 11.9}
{"conformer": "5", "shape": "H22-N1-C2-O3 161°; N1-C2-C4-C5 -175°; C8-C9-C10-Br11 60°; C9-C10-O12-C13 -156°; C10-O12-C13-C14 -9°; C2 on C4 equatorial; C21 on C4 axial; C10 on C9 axial; O19 on C9 equatorial; hydrogen bond N1-H···O19 2.10 Å", "relative_energy_kj_per_mol": 16.8}

### COC[C@H](N)Cc1ccc(OC)cc1

{"conformer": "1", "shape": "C1-O2-C3-C4 -178°; O2-C3-C4-N5 66°; C3-C4-N5-H21 -59°; C3-C4-C6-C7 -59°; C4-C6-C7-C8 -77°", "relative_energy_kj_per_mol": 0.0}
{"conformer": "2", "shape": "C1-O2-C3-C4 179°; O2-C3-C4-N5 -62°; C3-C4-N5-H21 173°; C3-C4-C6-C7 -64°; C4-C6-C7-C8 -69°", "relative_energy_kj_per_mol": 1.1}
{"conformer": "3", "shape": "C1-O2-C3-C4 -176°; O2-C3-C4-N5 63°; C3-C4-N5-H21 -58°; C3-C4-C6-C7 -177°; C4-C6-C7-C8 77°", "relative_energy_kj_per_mol": 1.4}
{"conformer": "4", "shape": "C1-O2-C3-C4 -178°; O2-C3-C4-N5 -173°; C3-C4-N5-H21 -173°; C3-C4-C6-C7 -175°; C4-C6-C7-C8 78°", "relative_energy_kj_per_mol": 2.1}
{"conformer": "5", "shape": "C1-O2-C3-C4 -76°; O2-C3-C4-N5 -59°; C3-C4-N5-H21 52°; C3-C4-C6-C7 -179°; C4-C6-C7-C8 -100°", "relative_energy_kj_per_mol": 2.7}